Computed electron affinities of radicals (gas phase, 298.15 K, from a machine-learned potential, ±0.5 kcal/mol)

| radical | anion | electron affinity (kcal/mol) |
| --- | --- | --- |
| [NH]c1cncnc1 | [NH-]c1cncnc1 | 49.8 |
| [NH]c1ncc(-c2ccccc2)cn1 | [NH-]c1ncc(-c2ccccc2)cn1 | 60.2 |
| [NH]c1cnc([N+](=O)[O-])nc1 | [NH-]c1cnc([N+](=O)[O-])nc1 | 72.6 |